## Geometry (calculated, gas phase, Å, at the energy minimum)

### O[C@@H]1CSC[C@H]2N[C@@]12Cl, C5H8ClNOS

17
C5H8ClNOS
H -1.58 -0.72 -1.77
H 0.54 0.17 -2.82
C 0.15 -0.05 1.28
H 0.83 -0.80 1.70
H 0.29 1.93 0.52
H 0.91 -1.67 -0.56
C -0.71 -0.79 0.24
C -0.67 -0.55 -1.21
H 1.73 1.39 1.38
S 1.77 0.70 -0.88
N -0.10 -1.77 -0.62
C 0.96 1.09 0.67
Cl -2.25 -1.36 0.92
O -0.59 0.56 2.30
C 0.25 0.48 -1.82
H -1.28 -0.05 2.59
H -0.26 1.44 -1.90

Rotational constants (GHz): 2.053, 0.977, 0.741

### O[C@@H]1Cc2ccccc2CCN1, C10H13NO

25
C10H13NO
C -1.61 1.31 -0.76
H -1.44 -0.55 -1.80
H 1.72 0.69 -2.46
H -0.56 0.77 -2.54
C 2.88 -0.85 0.32
H -2.32 1.81 -1.41
H 3.80 -1.13 0.81
N -2.40 0.66 0.29
H -3.05 1.34 0.66
H 1.63 -1.66 1.86
C 2.90 -0.19 -0.90
H -2.43 -0.24 2.10
H -0.64 -1.72 1.87
C 0.48 -0.12 -0.93
H -1.48 -1.75 0.32
C -0.85 -1.14 0.97
C -0.80 0.31 -1.59
O -0.87 1.00 2.12
C -1.67 0.08 1.39
H -0.00 1.04 1.71
C 1.66 -1.15 0.91
C 0.45 -0.80 0.30
H -0.93 2.08 -0.36
H 3.84 0.05 -1.37
C 1.71 0.17 -1.51

Rotational constants (GHz): 1.701, 0.804, 0.634

### O[C@@H]1N[C@@H]2CC[C@@]23CCO[C@@H]13, C8H13NO2

24
C8H13NO2
H 1.20 0.45 1.74
C 0.51 1.76 0.15
C 1.97 -1.16 -0.77
C -0.06 -0.60 0.26
C -0.87 0.15 -0.85
H -1.66 -1.76 1.24
H 1.04 -2.38 0.76
H 1.77 -0.91 -1.82
O 2.19 0.04 -0.02
N -0.30 1.48 -1.02
C -2.14 0.06 0.04
H 1.34 2.42 -0.13
H 0.27 1.52 -1.85
H -0.96 -0.35 -1.81
H -0.83 2.99 0.75
H -2.49 1.03 0.37
H -2.96 -0.49 -0.40
C -1.33 -0.72 1.11
H 0.23 -2.48 -0.81
H -1.28 -0.24 2.09
O -0.28 2.33 1.17
H 2.87 -1.76 -0.72
C 1.01 0.42 0.67
C 0.75 -1.81 -0.13

Rotational constants (GHz): 1.670, 1.260, 0.955

### O[C@@H]1N[C@@H]2CC[C@]23CCO[C@H]13, C8H13NO2

24
C8H13NO2
H 1.14 1.67 0.64
N 0.22 0.20 1.82
C -1.24 -0.60 -0.49
H 2.06 -0.52 -0.79
H -2.08 -0.15 -1.01
H -1.53 -0.85 0.53
C 0.01 0.31 -0.48
H 0.63 2.17 -1.53
H -1.26 -2.74 -0.97
C 1.30 -0.70 1.29
H -1.87 1.86 0.27
H -0.96 1.59 -2.08
O 0.63 -2.00 -0.70
H -0.67 -1.69 -2.27
O 1.27 -1.97 1.84
C 0.17 1.16 0.75
C -0.84 2.16 0.13
C -0.71 -1.83 -1.19
H 0.52 0.58 2.71
C -0.28 1.64 -1.24
C 1.11 -0.72 -0.30
H 0.82 -2.52 1.19
H 2.27 -0.26 1.51
H -0.72 3.22 0.37

Rotational constants (GHz): 1.757, 1.212, 0.868